Geometry and vibrations, computed (isolated molecules, Å, at the energy minimum):

**N=C(O)Cc1ccc(N)cc1, C8H10N2O**

21
C8H10N2O
C 1.619 1.187 -0.534
H -0.544 1.929 0.939
H 1.583 -0.533 1.387
O 3.796 1.406 0.339
C -2.165 -0.852 -0.127
C 0.046 -0.702 -1.087
H -3.914 -1.280 0.809
C -1.925 0.345 0.549
H -3.384 -2.472 -0.219
H 1.506 2.267 -0.427
N -3.407 -1.483 -0.036
N 2.513 -0.126 1.407
H -1.338 -2.290 -1.490
C 0.295 0.494 -0.416
C -1.163 -1.368 -0.950
C -0.711 1.003 0.404
H -2.694 0.765 1.184
H 0.811 -1.120 -1.730
H 4.385 1.066 1.023
H 2.061 1.024 -1.518
C 2.630 0.739 0.492

Frequencies (harmonic, cm-1): 28, 53, 71, 183, 280, 294, 330, 360, 399, 416, 493, 507, 538, 608, 613, 624, 653, 734, 797, 831, 844, 867, 870, 894, 950, 956, 972, 1035, 1093, 1105, 1144, 1200, 1204, 1234, 1253, 1308, 1334, 1342, 1358, 1450, 1472, 1473, 1563, 1634, 1658, 1677, 1733, 3051, 3094, 3169, 3169, 3184, 3186, 3511, 3569, 3671, 3775
Zero-point energy: 108.4 kcal/mol
Entropy at 298.15 K (vibrations below 60 cm^-1 counted as 60): 416.3 J/(mol K)
Rotational constants (GHz): 3.274, 0.539, 0.525

**N=C(O)Cc1ccncc1, C7H8N2O**

18
C7H8N2O
C 0.745 2.097 -1.251
H 0.799 -3.643 1.494
N -0.001 2.929 -0.520
C 0.398 -1.973 0.771
H 1.257 0.096 -1.834
C -0.486 -1.349 -0.280
H -1.865 0.611 1.059
C 0.621 0.713 -1.215
H 1.249 -0.424 1.421
C -0.331 0.138 -0.379
O 0.214 -3.311 0.803
N 1.221 -1.428 1.561
C -0.910 2.371 0.283
H -0.253 -1.828 -1.231
H -1.516 -1.616 -0.041
C -1.110 0.999 0.388
H 1.477 2.561 -1.898
H -1.509 3.054 0.870

Frequencies (harmonic, cm-1): 21, 51, 94, 258, 328, 343, 383, 494, 505, 564, 612, 639, 678, 756, 807, 860, 875, 888, 903, 953, 982, 1006, 1010, 1092, 1103, 1106, 1193, 1236, 1243, 1253, 1274, 1334, 1370, 1446, 1448, 1476, 1534, 1612, 1651, 1735, 3057, 3103, 3174, 3175, 3192, 3195, 3522, 3774
Zero-point energy: 90.5 kcal/mol
Entropy at 298.15 K (vibrations below 60 cm^-1 counted as 60): 388.0 J/(mol K)
Rotational constants (GHz): 3.564, 0.752, 0.724